# Vibrations (computed, isolated molecules, harmonic)

## CCc1ccncc1/C=C/Nc1nnnn1C(C)(C)C(C)C, C16H24N6

Vibrational wavenumbers, cm⁻¹: 15, 20, 43, 45, 55, 77, 90, 108, 124, 133, 149, 191, 206, 218, 233, 235, 264, 272, 287, 298, 307, 315, 328, 341, 348, 362, 387, 395, 429, 458, 463, 482, 524, 536, 589, 606, 636, 685, 704, 742, 752, 769, 796, 799, 818, 840, 855, 899, 915, 935, 948, 957, 960, 976, 983, 988, 990, 1008, 1020, 1055, 1081, 1090, 1100, 1112, 1116, 1126, 1162, 1165, 1194, 1199, 1228, 1239, 1252, 1260, 1262, 1285, 1298, 1339, 1342, 1351, 1355, 1361, 1367, 1383, 1410, 1413, 1416, 1423, 1429, 1436, 1442, 1486, 1490, 1494, 1499, 1502, 1504, 1514, 1516, 1518, 1520, 1524, 1526, 1562, 1602, 1630, 1638, 1709, 3023, 3040, 3042, 3043, 3044, 3049, 3064, 3090, 3115, 3116, 3120, 3121, 3123, 3124, 3124, 3137, 3141, 3155, 3167, 3170, 3185, 3187, 3226, 3702
Zero-point energy: 10.672 eV
Entropy at 298.15 K (vibrations below 60 cm^-1 counted as 60): 652.0 J/(mol K)
Rotational constants (GHz): 0.599, 0.125, 0.111

## CCc1ccncc1SC[C@@H]1CCCC[C@@H]2SSCC[C@@H](C)[C@@H]2C1, C20H31NS3

Vibrational wavenumbers, cm⁻¹: 15, 22, 43, 44, 62, 75, 81, 86, 106, 123, 151, 167, 183, 197, 216, 228, 251, 262, 265, 273, 279, 288, 309, 314, 326, 341, 359, 372, 381, 412, 448, 453, 463, 477, 502, 515, 541, 543, 554, 593, 604, 667, 708, 718, 733, 767, 775, 797, 798, 814, 819, 833, 842, 848, 892, 900, 909, 940, 947, 948, 979, 984, 992, 993, 1036, 1041, 1045, 1058, 1064, 1087, 1089, 1091, 1099, 1114, 1123, 1125, 1134, 1142, 1154, 1173, 1188, 1193, 1205, 1224, 1244, 1248, 1254, 1255, 1261, 1276, 1284, 1288, 1306, 1318, 1325, 1330, 1333, 1340, 1348, 1357, 1361, 1371, 1379, 1388, 1391, 1393, 1400, 1409, 1412, 1417, 1419, 1430, 1454, 1467, 1478, 1482, 1491, 1491, 1493, 1504, 1505, 1507, 1508, 1513, 1515, 1522, 1588, 1627, 3012, 3013, 3021, 3023, 3026, 3028, 3031, 3036, 3037, 3038, 3040, 3042, 3045, 3046, 3056, 3060, 3061, 3070, 3080, 3086, 3092, 3099, 3101, 3102, 3104, 3118, 3120, 3122, 3162, 3172, 3190
Zero-point energy: 13.069 eV
Entropy at 298.15 K (vibrations below 60 cm^-1 counted as 60): 689.5 J/(mol K)
Rotational constants (GHz): 0.233, 0.170, 0.144

## CCc1ccncc1SC[C@@H]1CCCC[C@H]2SSCC[C@@H](C)[C@H]2C1, C20H31NS3

Vibrational wavenumbers, cm⁻¹: 12, 24, 28, 52, 64, 81, 90, 104, 115, 135, 153, 173, 183, 198, 212, 219, 231, 246, 256, 270, 275, 284, 293, 295, 323, 346, 370, 380, 401, 413, 444, 447, 490, 493, 508, 538, 542, 545, 593, 598, 622, 662, 717, 721, 743, 754, 773, 788, 790, 808, 815, 828, 851, 874, 876, 887, 915, 942, 948, 955, 963, 991, 995, 998, 1018, 1020, 1044, 1048, 1065, 1085, 1090, 1091, 1098, 1107, 1114, 1122, 1125, 1144, 1162, 1167, 1176, 1193, 1211, 1216, 1231, 1244, 1250, 1253, 1266, 1280, 1282, 1286, 1293, 1313, 1316, 1326, 1331, 1338, 1338, 1352, 1358, 1370, 1373, 1382, 1395, 1402, 1403, 1409, 1410, 1418, 1424, 1426, 1457, 1480, 1486, 1488, 1489, 1490, 1495, 1503, 1505, 1506, 1508, 1510, 1516, 1530, 1589, 1626, 2991, 3014, 3017, 3019, 3025, 3026, 3030, 3032, 3035, 3037, 3040, 3043, 3049, 3050, 3055, 3059, 3074, 3080, 3085, 3089, 3092, 3102, 3103, 3103, 3104, 3106, 3122, 3127, 3168, 3170, 3187
Zero-point energy: 13.069 eV
Entropy at 298.15 K (vibrations below 60 cm^-1 counted as 60): 688.2 J/(mol K)
Rotational constants (GHz): 0.343, 0.098, 0.088

## CCc1ccncc1SC[C@@H]1CCCC[C@H]2SSCC[C@H](C)[C@@H]2C1, C20H31NS3

Vibrational wavenumbers, cm⁻¹: 14, 18, 31, 41, 56, 81, 91, 109, 133, 147, 159, 176, 193, 207, 216, 219, 234, 253, 259, 274, 278, 295, 300, 314, 327, 348, 394, 396, 406, 434, 442, 450, 472, 484, 511, 531, 537, 542, 568, 569, 571, 638, 685, 722, 725, 730, 761, 787, 798, 799, 819, 845, 850, 870, 887, 894, 901, 919, 930, 952, 967, 982, 999, 1002, 1004, 1039, 1054, 1058, 1071, 1084, 1089, 1093, 1108, 1114, 1119, 1125, 1132, 1139, 1151, 1170, 1187, 1206, 1215, 1222, 1230, 1235, 1252, 1260, 1266, 1269, 1281, 1303, 1305, 1310, 1318, 1322, 1324, 1336, 1368, 1370, 1378, 1379, 1381, 1385, 1398, 1400, 1405, 1413, 1416, 1419, 1421, 1436, 1474, 1479, 1484, 1485, 1486, 1488, 1491, 1503, 1508, 1509, 1510, 1513, 1516, 1516, 1591, 1625, 2990, 3011, 3019, 3020, 3021, 3030, 3031, 3032, 3034, 3035, 3039, 3043, 3043, 3047, 3051, 3062, 3065, 3069, 3070, 3078, 3085, 3088, 3094, 3104, 3105, 3112, 3117, 3124, 3175, 3192, 3208
Zero-point energy: 13.073 eV
Entropy at 298.15 K (vibrations below 60 cm^-1 counted as 60): 684.1 J/(mol K)
Rotational constants (GHz): 0.342, 0.097, 0.088

## CCc1ccnnc1/C=N/O, C7H9N3O

Vibrational wavenumbers, cm⁻¹: 59, 104, 135, 150, 176, 210, 262, 333, 351, 381, 417, 466, 498, 561, 610, 694, 774, 795, 806, 869, 915, 978, 992, 993, 996, 1070, 1080, 1092, 1159, 1178, 1234, 1273, 1277, 1307, 1357, 1376, 1411, 1446, 1484, 1493, 1506, 1513, 1594, 1620, 1678, 3044, 3055, 3114, 3129, 3137, 3149, 3182, 3201, 3840
Zero-point energy: 4.310 eV
Entropy at 298.15 K (vibrations below 60 cm^-1 counted as 60): 416.6 J/(mol K)
Rotational constants (GHz): 1.712, 0.867, 0.604

## CCc1ccoc1S(=O)(=O)[C@@H]1CC[C@@H]2CCC[C@H]2C1, C15H22O3S

Vibrational wavenumbers, cm⁻¹: 28, 33, 51, 57, 76, 92, 127, 155, 167, 199, 213, 236, 250, 258, 300, 305, 335, 347, 386, 403, 456, 461, 492, 494, 540, 595, 622, 625, 644, 685, 718, 739, 776, 779, 791, 796, 855, 865, 876, 904, 913, 920, 942, 953, 972, 992, 1023, 1032, 1036, 1073, 1075, 1094, 1101, 1115, 1127, 1130, 1148, 1148, 1165, 1174, 1192, 1216, 1222, 1231, 1260, 1267, 1269, 1286, 1312, 1313, 1317, 1327, 1334, 1336, 1351, 1356, 1367, 1372, 1381, 1389, 1409, 1413, 1420, 1427, 1483, 1491, 1493, 1496, 1499, 1501, 1505, 1512, 1521, 1528, 1631, 2965, 3016, 3025, 3026, 3036, 3038, 3040, 3041, 3058, 3059, 3065, 3071, 3088, 3091, 3093, 3098, 3112, 3115, 3126, 3140, 3253, 3287
Zero-point energy: 9.617 eV
Entropy at 298.15 K (vibrations below 60 cm^-1 counted as 60): 570.2 J/(mol K)
Rotational constants (GHz): 0.715, 0.227, 0.202